## Calculated enthalpies of isomers (isolated molecules, 298.15 K, from a machine-learned potential, ±2 kJ/mol)

### C8H7NO6S

isomer	ΔH relative to the lowest isomer listed (kJ/mol)
COC(=O)[C@@H](c1csc(C(=O)O)c1)[N+](=O)[O-]	0
CS(=O)(=O)c1cc([N+](=O)[O-])ccc1C(=O)O	37
O=C(O)CS(=O)(=O)c1ccccc1[N+](=O)[O-]	63

### C3H4BrNO4

isomer	ΔH relative to the lowest isomer listed (kJ/mol)
O=C(O)C(NBr)C(=O)O	0
O=C(CBr)OC[N+](=O)[O-]	265